**Bond lengths and angles, computed (isolated molecules, atoms numbered as in the SMILES, hydrogens last)**

COC(=O)[C@@H]1CC[C@H](S(=O)(=O)[C@@H]2CCSCS2)C[C@@]1(F)S(N)(=O)=O:

bond: length (Å)
C1-O2: 1.436
O2-C3: 1.328
C3=O4: 1.210
C3-C5: 1.515
C5-C6: 1.527
C6-C7: 1.531
C7-C8: 1.538
C8-S9: 1.786
S9=O10: 1.436
S9=O11: 1.439
S9-C12: 1.803
C12-C13: 1.538
C13-C14: 1.522
C14-S15: 1.815
S15-C16: 1.812
C16-S17: 1.800
C8-C18: 1.527
C18-C19: 1.523
C19-F20: 1.387
C19-S21: 1.836
S21-N22: 1.615
S21=O23: 1.428
S21=O24: 1.424
C19-C5: 1.546
S17-C12: 1.806

angle: value (degrees)
C1-O2-C3: 114.8
O2-C3-O4: 123.4
O2-C3-C5: 112.8
O4-C3-C5: 123.9
C3-C5-C6: 113.9
C3-C5-C19: 110.0
C6-C5-C19: 110.3
C5-C6-C7: 110.4
C6-C7-C8: 111.3
C7-C8-S9: 111.7
C7-C8-C18: 111.6
S9-C8-C18: 107.0
C8-S9-O10: 108.0
C8-S9-O11: 108.3

COC(=O)[C@@H]1CC[C@@H](S(=O)(=O)NC2CCCCC2)[C@H]1CO:

bond: length (Å)
C1-O2: 1.433
O2-C3: 1.343
C3=O4: 1.206
C3-C5: 1.507
C5-C6: 1.539
C6-C7: 1.532
C7-C8: 1.529
C8-S9: 1.785
S9=O10: 1.433
S9=O11: 1.438
S9-N12: 1.630
N12-C13: 1.469
C13-C14: 1.524
C14-C15: 1.526
C15-C16: 1.524
C16-C17: 1.525
C17-C18: 1.525
C8-C19: 1.542
C19-C20: 1.523
C20-O21: 1.413
C19-C5: 1.555
C18-C13: 1.523

angle: value (degrees)
C1-O2-C3: 114.5
O2-C3-O4: 123.1
O2-C3-C5: 111.1
O4-C3-C5: 125.7
C3-C5-C6: 112.6
C3-C5-C19: 109.0
C6-C5-C19: 106.6
C5-C6-C7: 105.5
C6-C7-C8: 105.2
C7-C8-S9: 112.6
C7-C8-C19: 102.9
S9-C8-C19: 112.7
C8-S9-O10: 108.3
C8-S9-O11: 107.3

COC(=O)[C@@H]1CC[C@H](S(=O)(=O)NC2CCCCC2)[C@@H]1CO:

bond: length (Å)
C1-O2: 1.433
O2-C3: 1.344
C3=O4: 1.204
C3-C5: 1.507
C5-C6: 1.534
C6-C7: 1.545
C7-C8: 1.537
C8-S9: 1.783
S9=O10: 1.427
S9=O11: 1.436
S9-N12: 1.622
N12-C13: 1.473
C13-C14: 1.523
C14-C15: 1.525
C15-C16: 1.525
C16-C17: 1.525
C17-C18: 1.525
C8-C19: 1.538
C19-C20: 1.528
C20-O21: 1.420
C19-C5: 1.548
C18-C13: 1.522

angle: value (degrees)
C1-O2-C3: 114.5
O2-C3-O4: 123.5
O2-C3-C5: 110.5
O4-C3-C5: 126.0
C3-C5-C6: 114.3
C3-C5-C19: 113.0
C6-C5-C19: 105.1
C5-C6-C7: 105.6
C6-C7-C8: 104.5
C7-C8-S9: 112.0
C7-C8-C19: 105.3
S9-C8-C19: 118.1
C8-S9-O10: 106.7
C8-S9-O11: 107.9

COC(=O)[C@@H]1CC[C@H](S(=O)(=O)NC2CCCCC2)[C@H]1CO:

bond: length (Å)
C1-O2: 1.432
O2-C3: 1.341
C3=O4: 1.208
C3-C5: 1.504
C5-C6: 1.535
C6-C7: 1.527
C7-C8: 1.539
C8-S9: 1.775
S9=O10: 1.433
S9=O11: 1.431
S9-N12: 1.638
N12-C13: 1.470
C13-C14: 1.524
C14-C15: 1.525
C15-C16: 1.525
C16-C17: 1.525
C17-C18: 1.526
C8-C19: 1.543
C19-C20: 1.512
C20-O21: 1.425
C19-C5: 1.530
C18-C13: 1.523

angle: value (degrees)
C1-O2-C3: 114.6
O2-C3-O4: 123.2
O2-C3-C5: 111.3
O4-C3-C5: 125.4
C3-C5-C6: 111.3
C3-C5-C19: 112.8
C6-C5-C19: 103.6
C5-C6-C7: 102.9
C6-C7-C8: 104.9
C7-C8-S9: 113.1
C7-C8-C19: 106.9
S9-C8-C19: 111.3
C8-S9-O10: 106.7
C8-S9-O11: 107.9